Oxidation of the C(=O)-H group with hydrogen peroxide with OO by substituent (computed, isolated molecules, 298.15 K, machine-learned potential, ±3 kJ/mol)

substituent  molecule                  product                          reaction enthalpy (kJ/mol)
amino        NC(CC=O)CCc1ccccc1        NC(CCc1ccccc1)CC(=O)O + O        -374
acetoxy      CC(=O)OC(CC=O)CCc1ccccc1  CC(=O)OC(CCc1ccccc1)CC(=O)O + O  -373
hydroxy      O=CCC(O)CCc1ccccc1        O=C(O)CC(O)CCc1ccccc1 + O        -373
H            O=CCCCCc1ccccc1           O=C(O)CCCCc1ccccc1 + O           -371
silyl        O=CCC([SiH3])CCc1ccccc1   O=C(O)CC([SiH3])CCc1ccccc1 + O   -370
2-oxopropyl  CC(=O)CC(CC=O)CCc1ccccc1  CC(=O)CC(CCc1ccccc1)CC(=O)O + O  -368